**Conformers, computed (gas phase, atoms numbered as in the SMILES, hydrogens last, machine-learned potential, ±0.4 kJ/mol)**

Oc1nccc2c3c(ccc12)CNCC3

{"conformer": "1", "shape": "H16-O1-C2-N3 0°", "delta_e_kj_per_mol": 0.00}
{"conformer": "2", "shape": "H16-O1-C2-N3 0°", "delta_e_kj_per_mol": 0.28}
{"conformer": "3", "shape": "H16-O1-C2-N3 -179°", "delta_e_kj_per_mol": 26.59}
{"conformer": "4", "shape": "H16-O1-C2-N3 179°", "delta_e_kj_per_mol": 26.98}

Oc1nccc2ccc(CC[C@H](Br)c3ccccc3)cc12

{"conformer": "1", "shape": "H22-O1-C2-N3 0°; C8-C9-C10-C11 65°; C9-C10-C11-C12 57°; C10-C11-C12-Br13 -178°; C11-C12-C14-C15 -124°", "delta_e_kj_per_mol": 0.00}
{"conformer": "2", "shape": "H22-O1-C2-N3 1°; C8-C9-C10-C11 66°; C9-C10-C11-C12 57°; C10-C11-C12-Br13 -179°; C11-C12-C14-C15 -125°", "delta_e_kj_per_mol": 0.12}
{"conformer": "3", "shape": "H22-O1-C2-N3 0°; C8-C9-C10-C11 -75°; C9-C10-C11-C12 -60°; C10-C11-C12-Br13 -64°; C11-C12-C14-C15 -121°", "delta_e_kj_per_mol": 2.20}
{"conformer": "4", "shape": "H22-O1-C2-N3 0°; C8-C9-C10-C11 -77°; C9-C10-C11-C12 -61°; C10-C11-C12-Br13 -62°; C11-C12-C14-C15 -122°", "delta_e_kj_per_mol": 2.32}
{"conformer": "5", "shape": "H22-O1-C2-N3 0°; C8-C9-C10-C11 -119°; C9-C10-C11-C12 57°; C10-C11-C12-Br13 -179°; C11-C12-C14-C15 -124°", "delta_e_kj_per_mol": 3.06}

Oc1nccc2nccnc12

{"conformer": "1", "shape": "H12-O1-C2-N3 180°; hydrogen bond O1-H···N10 2.14 Å", "delta_e_kj_per_mol": 0.00}
{"conformer": "2", "shape": "H12-O1-C2-N3 0°", "delta_e_kj_per_mol": 5.62}

Oc1ncccc1[C@H](O)[C@@H]1C[C@H]2OCCC[C@@H]12

{"conformer": "1", "shape": "H18-O1-C2-N3 1°; C6-C7-C8-O9 -130°; C7-C8-O9-H23 -56°; C7-C8-C10-C11 -68°", "delta_e_kj_per_mol": 0.00}
{"conformer": "2", "shape": "H18-O1-C2-N3 -1°; C6-C7-C8-O9 18°; C7-C8-O9-H23 175°; C7-C8-C10-C11 169°; C11 on C12 axial; C10 on C17 axial", "delta_e_kj_per_mol": 0.59}
{"conformer": "3", "shape": "H18-O1-C2-N3 2°; C6-C7-C8-O9 -140°; C7-C8-O9-H23 -47°; C7-C8-C10-C11 178°; C11 on C12 axial; C10 on C17 axial", "delta_e_kj_per_mol": 1.76}
{"conformer": "4", "shape": "H18-O1-C2-N3 -2°; C6-C7-C8-O9 28°; C7-C8-O9-H23 -171°; C7-C8-C10-C11 59°", "delta_e_kj_per_mol": 5.52}
{"conformer": "5", "shape": "H18-O1-C2-N3 1°; C6-C7-C8-O9 -127°; C7-C8-O9-H23 -58°; C7-C8-C10-C11 -70°", "delta_e_kj_per_mol": 6.40}

Oc1ncccc1/C=N/[C@H]1CCNCS1

{"conformer": "1", "shape": "H16-O1-C2-N3 -180°; C6-C7-C8-N9 180°; C8-N9-C10-C11 -123°; N9 on C10 equatorial; hydrogen bond O1-H···N9 1.75 Å", "delta_e_kj_per_mol": 0.00}
{"conformer": "2", "shape": "H16-O1-C2-N3 180°; C6-C7-C8-N9 180°; C8-N9-C10-C11 133°; N9 on C10 equatorial; hydrogen bond O1-H···N9 1.76 Å", "delta_e_kj_per_mol": 0.68}
{"conformer": "3", "shape": "H16-O1-C2-N3 -180°; C6-C7-C8-N9 -180°; C8-N9-C10-C11 -121°; N9 on C10 equatorial; hydrogen bond O1-H···N9 1.75 Å", "delta_e_kj_per_mol": 11.95}
{"conformer": "4", "shape": "H16-O1-C2-N3 179°; C6-C7-C8-N9 180°; C8-N9-C10-C11 134°; N9 on C10 equatorial; hydrogen bond O1-H···N9 1.75 Å", "delta_e_kj_per_mol": 12.91}
{"conformer": "5", "shape": "H16-O1-C2-N3 0°; C6-C7-C8-N9 -4°; C8-N9-C10-C11 130°; N9 on C10 equatorial", "delta_e_kj_per_mol": 13.65}

Oc1ncccc1/C=N\[C@H]1CCNCS1

{"conformer": "1", "shape": "H16-O1-C2-N3 1°; C6-C7-C8-N9 47°; C8-N9-C10-C11 136°; N9 on C10 axial", "delta_e_kj_per_mol": 0.00}
{"conformer": "2", "shape": "H16-O1-C2-N3 0°; C6-C7-C8-N9 -64°; C8-N9-C10-C11 170°; N9 on C10 axial", "delta_e_kj_per_mol": 10.80}
{"conformer": "3", "shape": "H16-O1-C2-N3 -1°; C6-C7-C8-N9 -48°; C8-N9-C10-C11 116°; N9 on C10 equatorial", "delta_e_kj_per_mol": 11.29}